Reaction energies (computed, isolated molecules, 298.15 K, machine-learned potential, ±0.6 kcal/mol)

{"reaction": "2-methylthiopyridine, CSc1ccccn1 + nitric acid, O[N+](=O)[O-] ⇌ CSc1cc([N+](=O)[O-])ccn1 + water, O", "type": "nitration of the aromatic ring with nitric acid", "heat_of_reaction_kcal_per_mol": -28.1}
{"reaction": "2-methylthiopyridine, CSc1ccccn1 + chlorine, ClCl ⇌ CSc1ccc(Cl)cn1 + hydrogen chloride, Cl", "type": "chlorination of the aromatic ring", "heat_of_reaction_kcal_per_mol": -28.2}
{"reaction": "2-methylthiopyridine, CSc1ccccn1 + chlorine, ClCl ⇌ ClCSc1ccccn1 + hydrogen chloride, Cl", "type": "chlorination of a saturated carbon", "heat_of_reaction_kcal_per_mol": -26.1}
{"reaction": "2-methylthiopyridine, CSc1ccccn1 + hydrogen peroxide, OO ⇌ 2-methylsulfinylpyridine, CS(=O)c1ccccn1 + water, O", "type": "oxidation of the sulfur atom with hydrogen peroxide", "heat_of_reaction_kcal_per_mol": -49.0}
{"reaction": "2-methylthiopyridine, CSc1ccccn1 + chlorine, ClCl ⇌ CSc1ncccc1Cl + hydrogen chloride, Cl", "type": "chlorination of the aromatic ring", "heat_of_reaction_kcal_per_mol": -28.5}
{"reaction": "2-methylthiopyridine, CSc1ccccn1 + nitric acid, O[N+](=O)[O-] ⇌ CSc1ncccc1[N+](=O)[O-] + water, O", "type": "nitration of the aromatic ring with nitric acid", "heat_of_reaction_kcal_per_mol": -26.4}